**Calculated bonds broken and formed (isolated molecules, 298.15 K, bond dissociation enthalpies in kcal/mol, from a machine-learned potential, ±0.6 kcal/mol)**

CN(C)c1cc(-c2ccc(C(F)(F)F)cc2)on1 + [H][H] → FC(F)(F)c1ccccc1 + CN(C)c1ccon1; broken C-C in CN(C)c1cc(-c2ccc(C(F)(F)F)cc2)on1 125.6, H-H in [H][H] 104.1; formed C-H in FC(F)(F)c1ccccc1 113.1, C-H in CN(C)c1ccon1 117.7; ΔH 229.7 - 230.8 = -1.1 kcal/mol

CN(C)c1cc(CC(=O)O)no1 + O → O=C(O)O + Cc1cc(N(C)C)on1; broken C-C in CN(C)c1cc(CC(=O)O)no1 82.8, O-H in O 118.6; formed C-O in O=C(O)O 111.2, C-H in Cc1cc(N(C)C)on1 93.5; ΔH 201.4 - 204.7 = -3.3 kcal/mol